## Computed tautomers (isolated molecules, 298.15 K, ±0.3 kcal/mol)

tautomer A,tautomer B,ΔH (A to B) (kcal/mol),ΔG (A to B) (kcal/mol)
NNc1nc[nH]n1,NN=c1nc[nH][nH]1,20.5,20.8
NNc1nc[nH]n1,NN=c1[nH]cn[nH]1,10.6,9.7
NNc1nc[nH]n1,NNc1nnc[nH]1,6.7,6.7
NNc1nc[nH]n1,NNc1ncn[nH]1,0.0,0.1